Electron affinities of radicals, calculated (gas phase, 298.15 K, ±0.5 kcal/mol):

{"radical": "[CH2]C(=O)Nc1nc(C#N)cs1", "anion": "[CH2-]C(=O)Nc1nc(C#N)cs1", "electron_affinity_kcal_per_mol": 62.0}
{"radical": "CC(=O)[N]c1nc(C#N)cs1", "anion": "CC(=O)[N-]c1nc(C#N)cs1", "electron_affinity_kcal_per_mol": 84.6}
{"radical": "[CH2]C(=O)Nc1nc(C(C)=O)cs1", "anion": "[CH2-]C(=O)Nc1nc(C(C)=O)cs1", "electron_affinity_kcal_per_mol": 57.7}
{"radical": "CC(=O)[N]c1nc(C(C)=O)cs1", "anion": "CC(=O)[N-]c1nc(C(C)=O)cs1", "electron_affinity_kcal_per_mol": 77.4}
{"radical": "[CH2]C(=O)c1csc(NC(C)=O)n1", "anion": "[CH2-]C(=O)c1csc(NC(C)=O)n1", "electron_affinity_kcal_per_mol": 48.6}
{"radical": "[CH2]C(=O)Nc1nc(C)cs1", "anion": "[CH2-]C(=O)Nc1nc(C)cs1", "electron_affinity_kcal_per_mol": 50.9}
{"radical": "CC(=O)[N]c1nc(C)cs1", "anion": "CC(=O)[N-]c1nc(C)cs1", "electron_affinity_kcal_per_mol": 67.6}
{"radical": "[CH2]C(=O)Nc1nc(C2CC2)cs1", "anion": "[CH2-]C(=O)Nc1nc(C2CC2)cs1", "electron_affinity_kcal_per_mol": 51.6}
{"radical": "CC(=O)[N]c1nc(C2CC2)cs1", "anion": "CC(=O)[N-]c1nc(C2CC2)cs1", "electron_affinity_kcal_per_mol": 67.5}
{"radical": "[CH2]C(=O)Nc1nc(CN)cs1", "anion": "[CH2-]C(=O)Nc1nc(CN)cs1", "electron_affinity_kcal_per_mol": 53.5}
{"radical": "CC(=O)[N]c1nc(CN)cs1", "anion": "CC(=O)[N-]c1nc(CN)cs1", "electron_affinity_kcal_per_mol": 71.3}
{"radical": "CC(=O)Nc1nc(C[NH])cs1", "anion": "CC(=O)Nc1nc(C[NH-])cs1", "electron_affinity_kcal_per_mol": 23.0}
{"radical": "[CH2]C(=O)Nc1nc(CO)cs1", "anion": "[CH2-]C(=O)Nc1nc(CO)cs1", "electron_affinity_kcal_per_mol": 55.5}
{"radical": "CC(=O)[N]c1nc(CO)cs1", "anion": "CC(=O)[N-]c1nc(CO)cs1", "electron_affinity_kcal_per_mol": 73.3}
{"radical": "CC(=O)Nc1nc(C[O])cs1", "anion": "CC(=O)Nc1nc(C[O-])cs1", "electron_affinity_kcal_per_mol": 51.4}
{"radical": "[CH2]C(=O)Nc1nc(Cc2ccccc2)cs1", "anion": "[CH2-]C(=O)Nc1nc(Cc2ccccc2)cs1", "electron_affinity_kcal_per_mol": 52.9}
{"radical": "CC(=O)[N]c1nc(Cc2ccccc2)cs1", "anion": "CC(=O)[N-]c1nc(Cc2ccccc2)cs1", "electron_affinity_kcal_per_mol": 69.9}
{"radical": "[CH2]C(=O)Nc1nc(N(C)C)cs1", "anion": "[CH2-]C(=O)Nc1nc(N(C)C)cs1", "electron_affinity_kcal_per_mol": 50.8}
{"radical": "CC(=O)[N]c1nc(N(C)C)cs1", "anion": "CC(=O)[N-]c1nc(N(C)C)cs1", "electron_affinity_kcal_per_mol": 61.3}